Relaxed molecules, calculated positions (Å). Atoms in the order of the SMILES, hydrogens last

atom x y z
C1 0.473 2.058 0.965
C2 -0.861 1.846 0.264
C3 -1.922 2.780 0.830
C4 -1.330 0.390 0.378
C5 -0.403 -0.588 -0.287
C6 -0.360 -0.676 -1.684
C7 0.510 -1.545 -2.327
C8 1.360 -2.352 -1.576
C9 1.327 -2.277 -0.188
C10 2.230 -3.139 0.602
O11 2.290 -3.144 1.811
C12 0.450 -1.398 0.451
H13 0.805 3.091 0.859
H14 0.380 1.845 2.033
H15 1.250 1.410 0.562
H16 -0.731 2.071 -0.800
H17 -1.617 3.822 0.738
H18 -2.876 2.658 0.317
H19 -2.083 2.573 1.890
H20 -1.432 0.135 1.436
H21 -2.324 0.305 -0.068
H22 -1.025 -0.055 -2.271
H23 0.523 -1.598 -3.407
H24 2.043 -3.037 -2.063
H25 2.875 -3.808 0.004
H26 0.449 -1.365 1.533

Bonds of each atom but hydrogen, with their lengths:
C1: C2 1.522, H13 1.090, H14 1.093, H15 1.089
C2: C1 1.522, C3 1.523, C4 1.534, H16 1.095
C3: C2 1.523, H17 1.090, H18 1.090, H19 1.092
C4: C2 1.534, C5 1.503, H20 1.093, H21 1.093
C5: C4 1.503, C6 1.400, C12 1.389
C6: C5 1.400, C7 1.388, H22 1.083
C7: C6 1.388, C8 1.392, H23 1.081
C8: C7 1.392, C9 1.390, H24 1.083
C9: C8 1.390, C10 1.477, C12 1.396
C10: C9 1.477, O11 1.210, H25 1.105
O11: C10 1.210
C12: C5 1.389, C9 1.396, H26 1.083

Double bond: C10=O11
Aromatic bonds: C5:C6, C5:C12, C6:C7, C7:C8, C8:C9, C9:C12

SMILES: CC(C)Cc1cccc(C=O)c1

atom x y z
C1 -0.316 -3.049 0.724
C2 0.445 -1.762 0.804
O3 1.637 -1.654 0.918
O4 -0.391 -0.702 0.726
C5 0.225 0.595 0.803
C6 -0.876 1.544 1.227
O7 -1.352 1.233 2.518
C8 0.866 0.967 -0.511
O9 -0.178 1.092 -1.492
C10 0.246 1.150 -2.759
F11 0.876 0.034 -3.141
F12 1.100 2.159 -2.966
F13 -0.802 1.323 -3.542
H14 -0.906 -3.069 -0.188
H15 -1.002 -3.120 1.566
H16 0.381 -3.879 0.742
H17 1.005 0.567 1.563
H18 -1.679 1.529 0.489
H19 -0.473 2.554 1.276
H20 -1.762 0.367 2.472
H21 1.575 0.200 -0.815
H22 1.382 1.922 -0.411

Bonds of each atom but hydrogen, with their lengths:
C1: C2 1.497, H14 1.086, H15 1.088, H16 1.084
C2: C1 1.497, O3 1.202, O4 1.352
O3: C2 1.202
O4: C2 1.352, C5 1.438
C5: O4 1.438, C6 1.514, C8 1.509, H17 1.089
C6: C5 1.514, O7 1.411, H18 1.091, H19 1.089
O7: C6 1.411, H20 0.959
C8: C5 1.509, O9 1.438, H21 1.088, H22 1.090
O9: C8 1.438, C10 1.337
C10: O9 1.337, F11 1.337, F12 1.338, F13 1.320
F11: C10 1.337
F12: C10 1.338
F13: C10 1.320

Double bond: C2=O3

SMILES: CC(=O)O[C@H](CO)COC(F)(F)F

atom x y z
C1 2.230 1.770 1.601
C2 1.711 1.207 0.512
C3 0.483 1.718 -0.160
S4 -0.959 0.601 0.047
C5 -0.321 -0.876 -0.658
C6 -0.712 -2.096 -0.278
C7 -1.672 -2.416 0.824
C8 -1.139 -3.512 1.740
C9 0.649 1.926 -1.658
C10 -0.217 2.983 -2.286
O11 1.429 1.254 -2.298
H12 1.775 2.640 2.058
H13 3.120 1.373 2.066
H14 2.177 0.341 0.061
H15 0.143 2.643 0.306
H16 0.378 -0.742 -1.475
H17 -0.298 -2.937 -0.824
H18 -2.622 -2.740 0.390
H19 -1.883 -1.515 1.400
H20 -0.936 -4.425 1.180
H21 -1.858 -3.751 2.523
H22 -0.210 -3.199 2.216
H23 0.152 3.964 -1.982
H24 -0.176 2.901 -3.367
H25 -1.244 2.889 -1.935

Bonds of each atom but hydrogen, with their lengths:
C1: C2 1.331, H12 1.083, H13 1.080
C2: C1 1.331, C3 1.490, H14 1.082
C3: C2 1.490, S4 1.836, C9 1.521, H15 1.090
S4: C3 1.836, C5 1.757
C5: S4 1.757, C6 1.336, H16 1.084
C6: C5 1.336, C7 1.496, H17 1.085
C7: C6 1.496, C8 1.525, H18 1.094, H19 1.090
C8: C7 1.525, H20 1.090, H21 1.090, H22 1.090
C9: C3 1.521, C10 1.504, O11 1.212
C10: C9 1.504, H23 1.091, H24 1.085, H25 1.089
O11: C9 1.212

Double bonds: C1=C2, C5=C6, C9=O11

SMILES: C=C[C@H](S/C=C\CC)C(C)=O

atom x y z
C1 0.920 -1.526 -3.791
C2 0.035 -1.643 -2.584
O3 -0.008 -2.635 -1.892
C4 -0.815 -0.419 -2.257
C5 0.004 0.583 -1.471
N6 0.747 1.384 -2.132
C7 -0.087 0.552 0.014
C8 0.099 1.727 0.749
C9 0.042 1.710 2.133
C10 -0.196 0.509 2.796
C11 -0.284 0.514 4.294
F12 -0.181 -0.712 4.810
F13 0.681 1.263 4.841
F14 -1.451 1.023 4.715
C15 -0.388 -0.664 2.081
C16 -0.344 -0.641 0.691
H17 0.294 -1.528 -4.685
H18 1.447 -0.572 -3.770
H19 1.614 -2.360 -3.829
H20 -1.118 0.068 -3.182
H21 -1.689 -0.742 -1.698
H22 1.288 1.978 -1.504
H23 0.266 2.664 0.237
H24 0.178 2.622 2.696
H25 -0.569 -1.593 2.601
H26 -0.484 -1.559 0.137

Bonds of each atom but hydrogen, with their lengths:
C1: C2 1.501, H17 1.091, H18 1.090, H19 1.086
C2: C1 1.501, O3 1.210, C4 1.526
O3: C2 1.210
C4: C2 1.526, C5 1.514, H20 1.088, H21 1.087
C5: C4 1.514, N6 1.277, C7 1.488
N6: C5 1.277, H22 1.020
C7: C5 1.488, C8 1.398, C16 1.396
C8: C7 1.398, C9 1.385, H23 1.081
C9: C8 1.385, C10 1.392, H24 1.080
C10: C9 1.392, C11 1.501, C15 1.387
C11: C10 1.501, F12 1.334, F13 1.338, F14 1.341
F12: C11 1.334
F13: C11 1.338
F14: C11 1.341
C15: C10 1.387, C16 1.391, H25 1.080
C16: C7 1.396, C15 1.391, H26 1.081

Double bonds: C2=O3, C5=N6
Aromatic bonds: C7:C8, C7:C16, C8:C9, C9:C10, C10:C15, C15:C16

SMILES: CC(=O)CC(=N)c1ccc(C(F)(F)F)cc1

atom x y z
C1 2.461 0.580 2.184
O2 1.220 0.950 1.632
C3 0.604 -0.142 0.982
C4 -0.742 0.329 0.446
C5 -0.596 1.610 -0.378
C6 0.313 1.399 -1.583
C7 -0.016 0.130 -2.310
C8 -0.802 -0.821 -1.805
C9 -1.440 -0.711 -0.443
C10 -1.564 -2.080 0.186
F11 -2.042 -2.011 1.436
F12 -2.410 -2.852 -0.513
F13 -0.401 -2.744 0.244
H14 2.342 -0.214 2.928
H15 2.880 1.460 2.663
H16 3.149 0.229 1.409
H17 1.244 -0.508 0.171
H18 0.469 -0.963 1.692
H19 -1.383 0.535 1.305
H20 -1.588 1.911 -0.723
H21 -0.209 2.407 0.253
H22 0.230 2.245 -2.268
H23 1.360 1.374 -1.266
H24 0.416 -0.015 -3.293
H25 -1.017 -1.711 -2.384
H26 -2.479 -0.389 -0.565

Bonds of each atom but hydrogen, with their lengths:
C1: O2 1.408, H14 1.095, H15 1.086, H16 1.094
O2: C1 1.408, C3 1.412
C3: O2 1.412, C4 1.523, H17 1.096, H18 1.094
C4: C3 1.523, C5 1.530, C9 1.536, H19 1.091
C5: C4 1.530, C6 1.524, H20 1.093, H21 1.088
C6: C5 1.524, C7 1.499, H22 1.092, H23 1.094
C7: C6 1.499, C8 1.333, H24 1.083
C8: C7 1.333, C9 1.508, H25 1.083
C9: C4 1.536, C8 1.508, C10 1.512, H26 1.095
C10: C9 1.512, F11 1.340, F12 1.342, F13 1.340
F11: C10 1.340
F12: C10 1.342
F13: C10 1.340

Double bond: C7=C8

SMILES: COC[C@H]1CCC=C[C@H]1C(F)(F)F

atom x y z
C1 2.765 3.694 -2.257
C2 1.665 2.843 -1.816
C3 0.761 2.129 -1.451
C4 -0.329 1.315 -1.025
C5 -0.206 0.031 -0.667
C6 -1.364 -0.808 -0.231
N7 -1.175 -1.309 1.116
C8 -1.159 -2.638 1.405
C9 -0.918 -2.983 2.855
O10 -1.334 -3.500 0.562
H11 3.470 3.865 -1.445
H12 2.393 4.659 -2.595
H13 3.303 3.228 -3.081
H14 -1.308 1.780 -1.007
H15 0.767 -0.444 -0.678
H16 -1.467 -1.692 -0.860
H17 -2.290 -0.234 -0.297
H18 -0.987 -0.652 1.851
H19 -0.066 -3.656 2.911
H20 -1.789 -3.516 3.230
H21 -0.734 -2.112 3.480

Bonds of each atom but hydrogen, with their lengths:
C1: C2 1.459, H11 1.089, H12 1.088, H13 1.089
C2: C1 1.459, C3 1.208
C3: C2 1.208, C4 1.426
C4: C3 1.426, C5 1.339, H14 1.084
C5: C4 1.339, C6 1.495, H15 1.083
C6: C5 1.495, N7 1.450, H16 1.090, H17 1.091
N7: C6 1.450, C8 1.360, H18 1.004
C8: N7 1.360, C9 1.510, O10 1.218
C9: C8 1.510, H19 1.087, H20 1.088, H21 1.088
O10: C8 1.218

Double bonds: C4=C5, C8=O10
Triple bond: C2#C3

SMILES: CC#C/C=C/CNC(C)=O